Computed positions (Å) and forces (eV/Å, ±0.009), distorted molecules. Atoms in the order of the SMILES, hydrogens last

## CC(O)(O)OC(F)(F)F

Energy above the relaxed shape: 0.158 eV

atom x y z Fx Fy Fz
C1 -1.446 -0.586 -1.009 -0.478 0.852 0.102
C2 -0.489 0.234 -0.178 -0.571 0.623 0.588
O3 -0.454 1.523 -0.673 0.928 0.780 1.745
O4 -0.827 0.306 1.192 0.012 -0.116 -0.704
O5 0.784 -0.399 -0.312 0.326 -0.109 -0.104
C6 1.769 -0.114 0.545 0.861 -1.998 0.384
F7 1.927 1.151 0.845 -0.242 0.622 0.245
F8 1.648 -0.826 1.717 -0.072 0.861 -0.838
F9 2.913 -0.548 -0.007 -0.439 0.251 0.127
H10 -2.440 -0.103 -0.956 0.598 -0.345 0.037
H11 -1.494 -1.594 -0.623 0.000 -0.227 -0.063
H12 -1.109 -0.564 -2.040 0.026 -0.197 -0.032
H13 0.010 2.093 0.024 -0.996 -1.168 -1.490
H14 -0.886 -0.595 1.531 0.047 0.172 0.001

## CC(=O)C/C=C/C=C/C=C/N(C)C

Energy above the relaxed shape: 1.677 eV

atom x y z Fx Fy Fz
C1 -5.003 1.888 3.593 -0.360 2.905 -2.363
C2 -3.984 2.070 2.460 -0.891 0.138 -1.959
O3 -4.323 2.472 1.341 0.430 -0.468 1.779
C4 -2.542 1.701 2.767 -1.300 1.367 2.273
C5 -1.630 1.669 1.668 1.295 1.410 -2.874
C6 -0.842 0.614 1.312 -3.068 0.529 3.886
C7 -0.023 0.580 0.253 4.165 -3.850 -3.506
C8 0.784 -0.535 -0.133 -0.246 2.451 0.059
C9 1.716 -0.536 -1.287 0.230 -2.911 2.161
C10 2.571 -1.665 -1.489 -4.873 3.418 2.191
N11 3.346 -1.774 -2.530 2.247 -1.283 -0.070
C12 3.437 -0.708 -3.461 3.169 1.359 0.218
C13 3.570 -3.127 -2.986 -3.061 0.060 -0.639
H14 -4.657 2.469 4.409 0.283 0.363 1.044
H15 -5.082 0.897 3.855 -0.296 -2.233 0.634
H16 -5.973 2.340 3.246 0.915 -0.754 0.357
H17 -2.307 2.461 3.595 0.171 -0.913 -0.941
H18 -2.574 0.747 3.234 0.008 -0.886 0.763
H19 -1.640 2.585 0.992 0.125 -1.245 0.874
H20 -0.908 -0.244 1.987 0.184 -0.040 -0.272
H21 0.047 1.372 -0.413 -0.121 1.715 -0.966
H22 0.797 -1.368 0.555 0.016 -0.341 -0.090
H23 1.737 0.312 -1.908 0.058 0.829 -0.663
H24 2.313 -2.487 -0.824 0.761 -0.188 -0.328
H25 2.575 -0.680 -4.063 -1.237 0.392 -0.951
H26 3.662 0.363 -2.988 -0.622 -2.512 -0.742
H27 4.340 -0.985 -4.078 -1.016 0.674 0.230
H28 3.486 -3.827 -2.160 0.115 0.133 0.093
H29 2.710 -3.373 -3.708 1.180 -0.026 0.705
H30 4.475 -3.252 -3.476 1.737 -0.096 -0.903

## CC(C)(C)C[C@@H](CN)[N+](=O)[O-]

Energy above the relaxed shape: 1.854 eV

atom x y z Fx Fy Fz
C1 2.042 0.029 -0.838 -0.019 -0.327 0.120
C2 0.686 -0.631 -1.080 -0.364 1.549 -2.362
C3 0.593 -2.027 -0.750 2.082 -0.004 8.409
C4 0.472 -0.792 -2.586 0.016 1.238 -1.013
C5 -0.457 0.257 -0.563 -0.024 -0.235 0.118
C6 -0.434 0.678 0.896 0.015 -0.025 0.035
C7 -1.481 1.764 1.178 -0.031 -0.054 -0.009
N8 -1.645 2.165 2.559 0.033 0.020 0.017
N9 -0.756 -0.475 1.803 0.096 0.013 0.019
O10 -1.802 -1.073 1.604 -0.070 -0.040 -0.037
O11 0.020 -0.710 2.717 -0.024 0.037 0.027
H12 2.278 0.093 0.224 -0.019 -0.047 0.024
H13 2.831 -0.555 -1.312 0.021 -0.004 -0.007
H14 2.071 1.036 -1.260 -0.085 -0.070 -0.008
H15 0.908 -1.974 0.630 -0.712 -0.371 -3.088
H16 -0.310 -2.487 -0.542 -1.964 -0.806 -0.690
H17 1.409 -2.656 -0.908 1.057 -0.975 -1.311
H18 1.246 -1.428 -3.015 -0.001 0.037 0.020
H19 -0.496 -1.248 -2.795 0.001 0.023 0.024
H20 0.509 0.174 -3.092 -0.034 0.038 -0.235
H21 -1.415 -0.232 -0.755 -0.017 0.009 -0.007
H22 -0.454 1.184 -1.143 0.045 -0.026 -0.016
H23 0.549 1.006 1.224 -0.005 -0.008 -0.005
H24 -1.193 2.632 0.587 0.007 0.027 -0.014
H25 -2.443 1.415 0.802 0.019 0.014 0.004
H26 -2.036 1.417 3.116 -0.004 -0.009 -0.004
H27 -0.762 2.424 2.979 -0.021 -0.006 -0.012

## C=CC[C@@H](C=C)OC/C=C/COC

Energy above the relaxed shape: 0.515 eV

atom x y z Fx Fy Fz
C1 3.500 -0.810 -2.565 0.041 0.506 0.246
C2 3.273 0.254 -1.775 2.496 -1.723 0.387
C3 2.172 1.164 -1.897 -2.216 1.417 -0.274
C4 1.235 1.140 -0.644 2.058 2.421 -0.464
C5 1.944 1.672 0.596 0.011 0.286 -0.777
C6 2.146 0.921 1.676 0.810 1.174 0.301
O7 0.194 2.000 -0.989 -1.423 0.578 0.160
C8 -0.923 1.955 -0.065 1.545 -0.865 0.537
C9 -1.609 0.624 -0.152 0.265 1.053 1.400
C10 -1.737 -0.177 0.905 -0.872 -1.132 -0.889
C11 -2.503 -1.492 0.805 2.414 -0.683 -0.275
O12 -3.409 -1.559 1.845 -0.906 -0.750 0.506
C13 -4.076 -2.824 1.882 -1.260 1.067 -0.329
H14 4.370 -1.451 -2.447 -0.258 0.146 0.061
H15 2.831 -1.007 -3.385 -0.117 -0.183 -0.212
H16 4.015 0.410 -0.963 -0.665 0.094 -0.487
H17 2.509 2.219 -2.035 -0.190 -0.678 0.158
H18 1.521 0.923 -2.784 0.642 0.152 0.806
H19 0.913 0.169 -0.477 -0.738 -2.033 0.345
H20 2.291 2.730 0.515 -0.307 -0.947 0.203
H21 2.711 1.334 2.523 -0.415 -0.419 -0.308
H22 1.828 -0.095 1.688 -0.199 -0.578 0.190
H23 -0.543 2.103 0.982 -0.389 0.036 -0.814
H24 -1.564 2.766 -0.345 -0.319 0.387 -0.167
H25 -2.064 0.407 -1.077 -0.482 -0.438 -0.962
H26 -1.289 0.027 1.859 0.112 0.240 0.246
H27 -2.981 -1.605 -0.191 0.184 0.054 0.437
H28 -1.701 -2.346 0.925 -1.375 1.162 -0.332
H29 -4.692 -2.985 0.966 0.622 0.074 0.370
H30 -4.789 -2.801 2.711 0.300 0.118 -0.035
H31 -3.397 -3.636 2.029 0.633 -0.535 -0.025

## C#C/C=C\C(=C)C(=O)OC

Energy above the relaxed shape: 1.058 eV

atom x y z Fx Fy Fz
C1 3.870 1.035 0.794 2.190 3.143 1.122
C2 3.219 0.115 0.433 -2.177 -2.944 -0.877
C3 2.418 -1.036 0.039 -0.302 2.061 0.035
C4 1.075 -1.047 -0.144 1.599 -2.516 0.289
C5 0.105 -0.058 0.205 -2.677 -6.098 -3.822
C6 0.256 0.966 0.905 -1.753 7.024 2.986
C7 -1.290 -0.528 -0.360 0.788 1.739 -1.112
O8 -1.488 -1.528 -1.030 0.059 1.303 1.532
O9 -2.191 0.513 -0.228 1.369 -1.435 0.345
C10 -3.440 0.181 -0.741 -2.658 0.186 -0.642
H11 4.458 1.906 1.108 -0.655 -1.036 -0.364
H12 2.952 -1.905 -0.214 0.644 -0.906 -0.220
H13 0.712 -2.063 -0.464 0.047 1.422 0.204
H14 1.183 1.305 1.311 0.421 -0.079 0.125
H15 -0.637 1.709 0.998 1.705 -1.561 0.149
H16 -4.148 1.033 -0.486 1.048 -0.917 -0.417
H17 -3.853 -0.721 -0.199 0.488 0.742 -1.021
H18 -3.403 0.061 -1.879 -0.133 -0.129 1.685

## CC(=O)O/C=C/Cc1ccco1

Energy above the relaxed shape: 0.601 eV

atom x y z Fx Fy Fz
C1 3.947 2.561 0.362 -8.497 -1.751 5.266
C2 2.866 1.883 -0.506 1.283 0.430 -0.218
O3 3.075 1.584 -1.650 -0.254 -0.163 -0.203
O4 1.684 1.660 0.131 0.504 0.262 0.262
C5 0.690 1.034 -0.596 0.007 -0.033 -0.097
C6 -0.485 0.794 -0.029 0.009 0.027 0.061
C7 -1.596 0.099 -0.760 0.005 -0.024 -0.017
C8 -1.964 -1.200 -0.133 -0.029 -0.014 0.028
C9 -3.081 -1.649 0.496 0.048 -0.016 -0.012
C10 -2.808 -3.000 0.892 0.001 0.025 -0.014
C11 -1.549 -3.263 0.472 0.007 0.014 0.001
O12 -1.016 -2.178 -0.154 -0.009 0.009 -0.006
H13 4.028 1.878 1.271 0.454 0.803 -1.163
H14 3.409 3.457 0.816 1.079 -0.757 -0.718
H15 4.760 2.742 -0.103 5.398 1.180 -3.186
H16 0.956 0.772 -1.610 0.009 0.014 0.024
H17 -0.650 1.082 1.002 0.001 -0.006 -0.017
H18 -2.491 0.722 -0.769 0.010 0.000 0.003
H19 -1.303 -0.066 -1.798 -0.003 0.005 -0.001
H20 -3.984 -1.087 0.655 -0.010 0.007 0.000
H21 -3.460 -3.676 1.414 -0.010 -0.010 0.007
H22 -0.913 -4.126 0.535 -0.005 -0.002 0.000